**Conformers, computed (isolated molecules, atoms numbered as in the SMILES, hydrogens last, ±0.004 eV)**

Cc1ccc(C(=S)COC(F)(F)F)cc1:

conformer: shape | relative energy (eV)
1: C4-C5-C6-S7 157°; C5-C6-C8-O9 -43°; C6-C8-O9-C10 -82°; C8-O9-C10-F11 -62° | 0.000
2: C4-C5-C6-S7 -160°; C5-C6-C8-O9 55°; C6-C8-O9-C10 -169°; C8-O9-C10-F11 -176° | 0.000
3: C4-C5-C6-S7 19°; C5-C6-C8-O9 55°; C6-C8-O9-C10 -168°; C8-O9-C10-F11 -56° | 0.001
4: C4-C5-C6-S7 157°; C5-C6-C8-O9 -42°; C6-C8-O9-C10 -82°; C8-O9-C10-F11 -63° | 0.002

OCC[C@@]1(OCc2ccncn2)CC[C@@H]2COCC[C@H]2C1:

1: H22-O1-C2-C3 -48°; O1-C2-C3-C4 61°; C2-C3-C4-O5 -62°; C3-C4-O5-C6 -62°; C4-O5-C6-C7 -165°; hydrogen bond O1-H···O5 2.03 Å | 0.000
2: H22-O1-C2-C3 -37°; O1-C2-C3-C4 67°; C2-C3-C4-O5 -64°; C3-C4-O5-C6 172°; C4-O5-C6-C7 163°; hydrogen bond O1-H···O5 1.95 Å | 0.000
3: H22-O1-C2-C3 50°; O1-C2-C3-C4 -75°; C2-C3-C4-O5 52°; C3-C4-O5-C6 174°; C4-O5-C6-C7 -99°; hydrogen bond O1-H···O5 1.95 Å | 0.019
4: H22-O1-C2-C3 -180°; O1-C2-C3-C4 -78°; C2-C3-C4-O5 -49°; C3-C4-O5-C6 -65°; C4-O5-C6-C7 176° | 0.056
5: H22-O1-C2-C3 39°; O1-C2-C3-C4 -75°; C2-C3-C4-O5 58°; C3-C4-O5-C6 -159°; C4-O5-C6-C7 -83°; C3 on C4 equatorial; O5 on C4 axial; C16 on C15 equatorial; C19 on C20 equatorial; C14 on C15 equatorial; C21 on C20 equatorial; hydrogen bond O1-H···O5 1.94 Å | 0.103

OCC[C@@]1(OCc2ccncn2)CC[C@H]2COCC[C@@H]2C1:

1: H22-O1-C2-C3 40°; O1-C2-C3-C4 -68°; C2-C3-C4-O5 60°; C3-C4-O5-C6 169°; C4-O5-C6-C7 -98°; C3 on C4 axial; O5 on C4 equatorial; C16 on C15 equatorial; C19 on C20 equatorial; C14 on C15 equatorial; C21 on C20 equatorial; hydrogen bond O1-H···O5 1.93 Å | 0.000
2: H22-O1-C2-C3 -60°; O1-C2-C3-C4 166°; C2-C3-C4-O5 -64°; C3-C4-O5-C6 -54°; C4-O5-C6-C7 105°; C3 on C4 axial; O5 on C4 equatorial; C16 on C15 equatorial; C19 on C20 equatorial; C14 on C15 equatorial; C21 on C20 equatorial | 0.089
3: H22-O1-C2-C3 70°; O1-C2-C3-C4 178°; C2-C3-C4-O5 87°; C3-C4-O5-C6 -61°; C4-O5-C6-C7 97°; C3 on C4 axial; O5 on C4 equatorial; C16 on C15 equatorial; C19 on C20 equatorial; C14 on C15 equatorial; C21 on C20 equatorial | 0.155
4: H22-O1-C2-C3 -170°; O1-C2-C3-C4 -73°; C2-C3-C4-O5 -150°; C3-C4-O5-C6 -61°; C4-O5-C6-C7 -175°; C3 on C4 axial; O5 on C4 equatorial; C16 on C15 equatorial; C19 on C20 equatorial; C14 on C15 equatorial; C21 on C20 equatorial | 0.224
5: H22-O1-C2-C3 65°; O1-C2-C3-C4 73°; C2-C3-C4-O5 -161°; C3-C4-O5-C6 -59°; C4-O5-C6-C7 -170°; C3 on C4 axial; O5 on C4 equatorial; C16 on C15 equatorial; C19 on C20 equatorial; C14 on C15 equatorial; C21 on C20 equatorial | 0.247

CO[C@@H]1Cc2scnc2[C@@H](CCO)[C@@](Br)(N(C)C)[C@@H]1S(N)(=O)=O:

1: C1-O2-C3-C4 -158°; C9-C10-C11-C12 -138°; C10-C11-C12-O13 53°; C11-C12-O13-H36 -98°; C10-C14-N16-C17 176°; hydrogen bond O13-H···O23 2.07 Å | 0.000
2: C1-O2-C3-C4 -78°; C9-C10-C11-C12 -117°; C10-C11-C12-O13 -180°; C11-C12-O13-H36 69°; C10-C14-N16-C17 176° | 0.057
3: C1-O2-C3-C4 -161°; C9-C10-C11-C12 72°; C10-C11-C12-O13 -180°; C11-C12-O13-H36 67°; C10-C14-N16-C17 177° | 0.250
4: C1-O2-C3-C4 -84°; C9-C10-C11-C12 -61°; C10-C11-C12-O13 -175°; C11-C12-O13-H36 -73°; C10-C14-N16-C17 -57° | 0.302
5: C1-O2-C3-C4 -67°; C9-C10-C11-C12 -81°; C10-C11-C12-O13 178°; C11-C12-O13-H36 -73°; C10-C14-N16-C17 -52° | 0.307